## Isomers of C6H11NO3, computed (gas phase, 298.15 K, machine-learned potential, ±0.8 kJ/mol)

| isomer | relative enthalpy (kJ/mol) |
| --- | --- |
| CN(/C=C\C(=O)O)CCO | 9 |
| CN(/C=C/C(=O)O)CCO | 0 |